## Conformers, computed (isolated molecules, atoms numbered as in the SMILES, hydrogens last, from a machine-learned potential, ±0.1 kcal/mol)

### Nc1ccnc([C@@H](Cc2ccccc2)O[C@H]2CCCCOC2)n1

{"conformer": "1", "shape": "H24-N1-C2-C3 22°; N5-C6-C7-C8 -67°; C6-C7-C8-C9 -58°; C7-C8-C9-C10 96°; C6-C7-O15-C16 64°", "delta_e_kcal_per_mol": 0.00}
{"conformer": "2", "shape": "H24-N1-C2-C3 20°; N5-C6-C7-C8 117°; C6-C7-C8-C9 -172°; C7-C8-C9-C10 92°; C6-C7-O15-C16 78°", "delta_e_kcal_per_mol": 0.12}
{"conformer": "3", "shape": "H24-N1-C2-C3 22°; N5-C6-C7-C8 -57°; C6-C7-C8-C9 -172°; C7-C8-C9-C10 92°; C6-C7-O15-C16 77°", "delta_e_kcal_per_mol": 0.59}
{"conformer": "4", "shape": "H24-N1-C2-C3 -164°; N5-C6-C7-C8 73°; C6-C7-C8-C9 56°; C7-C8-C9-C10 80°; C6-C7-O15-C16 68°", "delta_e_kcal_per_mol": 2.11}
{"conformer": "5", "shape": "H24-N1-C2-C3 22°; N5-C6-C7-C8 -38°; C6-C7-C8-C9 -67°; C7-C8-C9-C10 100°; C6-C7-O15-C16 148°", "delta_e_kcal_per_mol": 3.16}

### Nc1ccnc(CC(=O)c2ccncc2)n1

{"conformer": "1", "shape": "H17-N1-C2-C3 -20°; N5-C6-C7-C8 133°; C6-C7-C8-O9 121°; C7-C8-C10-C11 171°", "delta_e_kcal_per_mol": 0.00}
{"conformer": "2", "shape": "H17-N1-C2-C3 18°; N5-C6-C7-C8 133°; C6-C7-C8-O9 121°; C7-C8-C10-C11 172°", "delta_e_kcal_per_mol": 0.06}
{"conformer": "3", "shape": "H17-N1-C2-C3 167°; N5-C6-C7-C8 43°; C6-C7-C8-O9 -123°; C7-C8-C10-C11 -170°", "delta_e_kcal_per_mol": 0.47}
{"conformer": "4", "shape": "H17-N1-C2-C3 168°; N5-C6-C7-C8 -42°; C6-C7-C8-O9 123°; C7-C8-C10-C11 -11°", "delta_e_kcal_per_mol": 0.54}
{"conformer": "5", "shape": "H17-N1-C2-C3 22°; N5-C6-C7-C8 -95°; C6-C7-C8-O9 3°; C7-C8-C10-C11 177°", "delta_e_kcal_per_mol": 1.09}